## Isomers, calculated (gas phase, 298.15 K, from a machine-learned potential, ±0.014 eV)

### C3H9NOS2

| isomer | ΔH relative to the lowest isomer listed (eV) |
| --- | --- |
| NCSSCCO | 0.000 |
| C[S@@](=O)[C@H](N)CS | 0.590 |

### C4H7N3O2S

| isomer | ΔH relative to the lowest isomer listed (eV) |
| --- | --- |
| Nc1cc(S(N)(=O)=O)c[nH]1 | 0.000 |
| NCOCOc1ncns1 | 0.405 |

### C11H9N9O2S

| isomer | ΔH relative to the lowest isomer listed (eV) |
| --- | --- |
| O/N=C/c1cncc([C@@H](/C=N\c2nc3nncnc3s2)NO)n1 | 0.008 |
| O/N=C\c1cncc([C@@H](/C=N/c2nc3nncnc3s2)NO)n1 | 0.081 |
| O/N=C\c1cncc([C@@H](/C=N\c2nc3nncnc3s2)NO)n1 | 0.104 |
| O/N=C/c1cncc([C@@H](/C=N/c2nc3nncnc3s2)NO)n1 | 0.000 |